## Computed bond strengths (isolated molecules, 298.15 K, some bonds left out, machine-learned potential, ±2 kJ/mol)

### O=[N+]([O-])c1cccnc1B(O)O

{"bond": "C-B", "radicals_formed": "O=[N+]([O-])c1[c]nccc1 + O[B]O", "bond_dissociation_enthalpy_kj_per_mol": 469.5}
{"bond": "C-H", "radicals_formed": "O=[N+]([O-])c1[c]ccnc1B(O)O + [H]", "bond_dissociation_enthalpy_kj_per_mol": 479.2}
{"bond": "C-H", "radicals_formed": "O=[N+]([O-])c1c[c]cnc1B(O)O + [H]", "bond_dissociation_enthalpy_kj_per_mol": 477.1}
{"bond": "C-H", "radicals_formed": "O=[N+]([O-])c1cc[c]nc1B(O)O + [H]", "bond_dissociation_enthalpy_kj_per_mol": 453.7}
{"bond": "O-H", "radicals_formed": "[O]B(O)c1ncccc1[N+](=O)[O-] + [H]", "bond_dissociation_enthalpy_kj_per_mol": 484.1}
{"bond": "C-N", "radicals_formed": "O=[N+][O-] + OB(O)c1[c]cccn1", "bond_dissociation_enthalpy_kj_per_mol": 280.6}

### C=CC1C(=O)NC1CCO

{"bond": "C-C", "radicals_formed": "[CH]=C + O=C1[CH]C(CCO)N1", "bond_dissociation_enthalpy_kj_per_mol": 425.7}
{"bond": "C-C", "radicals_formed": "C=CC1[CH]NC1=O + [CH2]CO", "bond_dissociation_enthalpy_kj_per_mol": 379.0}
{"bond": "C-C", "radicals_formed": "[CH2]C1NC(=O)C1C=C + [CH2]O", "bond_dissociation_enthalpy_kj_per_mol": 363.2}
{"bond": "C-O", "radicals_formed": "[CH2]CC1NC(=O)C1C=C + [OH]", "bond_dissociation_enthalpy_kj_per_mol": 396.4}
{"bond": "C-H", "radicals_formed": "[CH]=CC1C(=O)NC1CCO + [H]", "bond_dissociation_enthalpy_kj_per_mol": 468.8}
{"bond": "C-H", "radicals_formed": "C=[C]C1C(=O)NC1CCO + [H]", "bond_dissociation_enthalpy_kj_per_mol": 453.4}
{"bond": "C-H", "radicals_formed": "C=C[C]1C(=O)NC1CCO + [H]", "bond_dissociation_enthalpy_kj_per_mol": 354.1}
{"bond": "N-H", "radicals_formed": "C=CC1C(=O)[N]C1CCO + [H]", "bond_dissociation_enthalpy_kj_per_mol": 453.5}
{"bond": "C-H", "radicals_formed": "C=CC1[C](CCO)NC1=O + [H]", "bond_dissociation_enthalpy_kj_per_mol": 401.9}
{"bond": "C-H", "radicals_formed": "C=CC1C(=O)NC1[CH]CO + [H]", "bond_dissociation_enthalpy_kj_per_mol": 419.4}
{"bond": "C-H", "radicals_formed": "C=CC1C(=O)NC1C[CH]O + [H]", "bond_dissociation_enthalpy_kj_per_mol": 399.9}
{"bond": "O-H", "radicals_formed": "C=CC1C(=O)NC1CC[O] + [H]", "bond_dissociation_enthalpy_kj_per_mol": 441.5}

### CN(C)c1cc(C(C)(C)C)[nH]n1

{"bond": "C-N", "radicals_formed": "[CH3] + C[N]c1cc(C(C)(C)C)[nH]n1", "bond_dissociation_enthalpy_kj_per_mol": 295.4}
{"bond": "C-N", "radicals_formed": "C[N]C + CC(C)(C)c1c[c]n[nH]1", "bond_dissociation_enthalpy_kj_per_mol": 423.1}
{"bond": "C-C", "radicals_formed": "CN(C)c1c[c][nH]n1 + C[C](C)C", "bond_dissociation_enthalpy_kj_per_mol": 447.4}
{"bond": "C-C", "radicals_formed": "C[C](C)c1cc(N(C)C)n[nH]1 + [CH3]", "bond_dissociation_enthalpy_kj_per_mol": 316.6}
{"bond": "C-H", "radicals_formed": "[CH2]N(C)c1cc(C(C)(C)C)[nH]n1 + [H]", "bond_dissociation_enthalpy_kj_per_mol": 381.2}
{"bond": "C-H", "radicals_formed": "CN(C)c1[c]c(C(C)(C)C)[nH]n1 + [H]", "bond_dissociation_enthalpy_kj_per_mol": 499.6}
{"bond": "C-H", "radicals_formed": "[CH2]C(C)(C)c1cc(N(C)C)n[nH]1 + [H]", "bond_dissociation_enthalpy_kj_per_mol": 426.6}
{"bond": "N-H", "radicals_formed": "CN(C)C1=N[N]C(C(C)(C)C)=C1 + [H]", "bond_dissociation_enthalpy_kj_per_mol": 366.7}

### C=CC(CC(C=C)c1ccc(C#N)cc1)C(C)=O

{"bond": "C-C", "radicals_formed": "[CH]=C + C=CC(C[CH]C(C)=O)c1ccc(C#N)cc1", "bond_dissociation_enthalpy_kj_per_mol": 385.4}
{"bond": "C-C", "radicals_formed": "C=C[CH]C(C)=O + [CH2]C(C=C)c1ccc(C#N)cc1", "bond_dissociation_enthalpy_kj_per_mol": 300.0}
{"bond": "C-C", "radicals_formed": "[CH2]C(C=C)C(C)=O + C=C[CH]c1ccc(C#N)cc1", "bond_dissociation_enthalpy_kj_per_mol": 286.0}
{"bond": "C-C", "radicals_formed": "C=CC(C[CH]c1ccc(C#N)cc1)C(C)=O + [CH]=C", "bond_dissociation_enthalpy_kj_per_mol": 364.6}
{"bond": "C-C", "radicals_formed": "C=C[CH]CC(C=C)C(C)=O + N#Cc1cc[c]cc1", "bond_dissociation_enthalpy_kj_per_mol": 371.6}
{"bond": "C-C", "radicals_formed": "C=CC(CC(C=C)c1cc[c]cc1)C(C)=O + [C]#N", "bond_dissociation_enthalpy_kj_per_mol": 561.2}
{"bond": "C-C", "radicals_formed": "C=C[CH]CC(C=C)c1ccc(C#N)cc1 + C[C]=O", "bond_dissociation_enthalpy_kj_per_mol": 291.7}
{"bond": "C-C", "radicals_formed": "C=CC([C]=O)CC(C=C)c1ccc(C#N)cc1 + [CH3]", "bond_dissociation_enthalpy_kj_per_mol": 357.6}
{"bond": "C-H", "radicals_formed": "[CH]=CC(CC(C=C)c1ccc(C#N)cc1)C(C)=O + [H]", "bond_dissociation_enthalpy_kj_per_mol": 465.6}
{"bond": "C-H", "radicals_formed": "C=[C]C(CC(C=C)c1ccc(C#N)cc1)C(C)=O + [H]", "bond_dissociation_enthalpy_kj_per_mol": 455.9}
{"bond": "C-H", "radicals_formed": "C=C[C](CC(C=C)c1ccc(C#N)cc1)C(C)=O + [H]", "bond_dissociation_enthalpy_kj_per_mol": 332.1}
{"bond": "C-H", "radicals_formed": "C=CC([CH]C(C=C)c1ccc(C#N)cc1)C(C)=O + [H]", "bond_dissociation_enthalpy_kj_per_mol": 417.7}
{"bond": "C-H", "radicals_formed": "C=C[C](CC(C=C)C(C)=O)c1ccc(C#N)cc1 + [H]", "bond_dissociation_enthalpy_kj_per_mol": 330.3}
{"bond": "C-H", "radicals_formed": "C=[C]C(CC(C=C)C(C)=O)c1ccc(C#N)cc1 + [H]", "bond_dissociation_enthalpy_kj_per_mol": 452.3}
{"bond": "C-H", "radicals_formed": "[CH]=CC(CC(C=C)C(C)=O)c1ccc(C#N)cc1 + [H]", "bond_dissociation_enthalpy_kj_per_mol": 465.2}
{"bond": "C-H", "radicals_formed": "C=CC(CC(C=C)c1[c]cc(C#N)cc1)C(C)=O + [H]", "bond_dissociation_enthalpy_kj_per_mol": 475.5}
{"bond": "C-H", "radicals_formed": "C=CC(CC(C=C)c1c[c]c(C#N)cc1)C(C)=O + [H]", "bond_dissociation_enthalpy_kj_per_mol": 477.9}
{"bond": "C-H", "radicals_formed": "[CH2]C(=O)C(C=C)CC(C=C)c1ccc(C#N)cc1 + [H]", "bond_dissociation_enthalpy_kj_per_mol": 402.8}

### N#CCC(C=O)CB(O)O

{"bond": "C-C", "radicals_formed": "[C]#N + [CH2]C(C=O)CB(O)O", "bond_dissociation_enthalpy_kj_per_mol": 503.7}
{"bond": "C-C", "radicals_formed": "[CH2]C#N + O=C[CH]CB(O)O", "bond_dissociation_enthalpy_kj_per_mol": 284.1}
{"bond": "C-C", "radicals_formed": "N#CC[CH]CB(O)O + [CH]=O", "bond_dissociation_enthalpy_kj_per_mol": 345.3}
{"bond": "C-C", "radicals_formed": "N#CC[CH]C=O + [CH2]B(O)O", "bond_dissociation_enthalpy_kj_per_mol": 328.3}
{"bond": "C-B", "radicals_formed": "[CH2]C(C=O)CC#N + O[B]O", "bond_dissociation_enthalpy_kj_per_mol": 438.6}
{"bond": "B-O", "radicals_formed": "N#CCC(C=O)C[B]O + [OH]", "bond_dissociation_enthalpy_kj_per_mol": 625.7}
{"bond": "C-H", "radicals_formed": "N#C[CH]C(C=O)CB(O)O + [H]", "bond_dissociation_enthalpy_kj_per_mol": 391.6}
{"bond": "C-H", "radicals_formed": "N#CC[C](C=O)CB(O)O + [H]", "bond_dissociation_enthalpy_kj_per_mol": 356.5}
{"bond": "C-H", "radicals_formed": "N#CCC([C]=O)CB(O)O + [H]", "bond_dissociation_enthalpy_kj_per_mol": 380.9}
{"bond": "C-H", "radicals_formed": "N#CCC([CH]B(O)O)C=O + [H]", "bond_dissociation_enthalpy_kj_per_mol": 399.8}
{"bond": "O-H", "radicals_formed": "N#CCC(C=O)CB([O])O + [H]", "bond_dissociation_enthalpy_kj_per_mol": 482.6}

### CS(=O)(=O)c1cc(-c2ccccc2)cc(S)n1

{"bond": "C-S", "radicals_formed": "[CH3] + O=[S](=O)c1cc(-c2ccccc2)cc(S)n1", "bond_dissociation_enthalpy_kj_per_mol": 305.3}
{"bond": "C-S", "radicals_formed": "C[S](=O)=O + Sc1cc(-c2ccccc2)c[c]n1", "bond_dissociation_enthalpy_kj_per_mol": 323.2}
{"bond": "C-C", "radicals_formed": "CS(=O)(=O)c1c[c]cc(S)n1 + [c]1ccccc1", "bond_dissociation_enthalpy_kj_per_mol": 497.8}
{"bond": "C-S", "radicals_formed": "CS(=O)(=O)c1cc(-c2ccccc2)c[c]n1 + [SH]", "bond_dissociation_enthalpy_kj_per_mol": 360.0}
{"bond": "C-H", "radicals_formed": "[CH2]S(=O)(=O)c1cc(-c2ccccc2)cc(S)n1 + [H]", "bond_dissociation_enthalpy_kj_per_mol": 438.2}
{"bond": "C-H", "radicals_formed": "CS(=O)(=O)c1[c]c(-c2ccccc2)cc(S)n1 + [H]", "bond_dissociation_enthalpy_kj_per_mol": 486.4}
{"bond": "C-H", "radicals_formed": "CS(=O)(=O)c1cc(-c2[c]cccc2)cc(S)n1 + [H]", "bond_dissociation_enthalpy_kj_per_mol": 473.0}
{"bond": "C-H", "radicals_formed": "CS(=O)(=O)c1cc(-c2c[c]ccc2)cc(S)n1 + [H]", "bond_dissociation_enthalpy_kj_per_mol": 473.2}
{"bond": "C-H", "radicals_formed": "CS(=O)(=O)c1cc(-c2cc[c]cc2)cc(S)n1 + [H]", "bond_dissociation_enthalpy_kj_per_mol": 473.6}
{"bond": "C-H", "radicals_formed": "CS(=O)(=O)c1cc(-c2ccccc2)[c]c(S)n1 + [H]", "bond_dissociation_enthalpy_kj_per_mol": 476.6}
{"bond": "S-H", "radicals_formed": "CS(=O)(=O)c1cc(-c2ccccc2)cc([S])n1 + [H]", "bond_dissociation_enthalpy_kj_per_mol": 362.5}

### N#CC1CCCC(C#N)O1

{"bond": "C-C", "radicals_formed": "[C]#N + N#CC1CCC[CH]O1", "bond_dissociation_enthalpy_kj_per_mol": 478.0}
{"bond": "C-H", "radicals_formed": "N#C[C]1CCCC(C#N)O1 + [H]", "bond_dissociation_enthalpy_kj_per_mol": 373.4}
{"bond": "C-H", "radicals_formed": "N#CC1[CH]CCC(C#N)O1 + [H]", "bond_dissociation_enthalpy_kj_per_mol": 425.2}
{"bond": "C-H", "radicals_formed": "N#CC1C[CH]CC(C#N)O1 + [H]", "bond_dissociation_enthalpy_kj_per_mol": 418.0}

### COC(=O)CC=NCC(N)=O

{"bond": "C-O", "radicals_formed": "[CH3] + NC(=O)CN=CCC([O])=O", "bond_dissociation_enthalpy_kj_per_mol": 373.4}
{"bond": "C-O", "radicals_formed": "C[O] + NC(=O)CN=CC[C]=O", "bond_dissociation_enthalpy_kj_per_mol": 422.2}
{"bond": "C-C", "radicals_formed": "CO[C]=O + [CH2]C=NCC(N)=O", "bond_dissociation_enthalpy_kj_per_mol": 340.2}
{"bond": "C-C", "radicals_formed": "[CH2]C(=O)OC + [CH]=NCC(N)=O", "bond_dissociation_enthalpy_kj_per_mol": 364.0}
{"bond": "C-N", "radicals_formed": "COC(=O)CC=[N] + [CH2]C(N)=O", "bond_dissociation_enthalpy_kj_per_mol": 309.5}
{"bond": "C-C", "radicals_formed": "[CH2]N=CCC(=O)OC + N[C]=O", "bond_dissociation_enthalpy_kj_per_mol": 322.7}
{"bond": "C-N", "radicals_formed": "COC(=O)CC=NC[C]=O + [NH2]", "bond_dissociation_enthalpy_kj_per_mol": 426.2}
{"bond": "C-H", "radicals_formed": "[CH2]OC(=O)CC=NCC(N)=O + [H]", "bond_dissociation_enthalpy_kj_per_mol": 417.7}
{"bond": "C-H", "radicals_formed": "COC(=O)[CH]C=NCC(N)=O + [H]", "bond_dissociation_enthalpy_kj_per_mol": 359.6}
{"bond": "C-H", "radicals_formed": "COC(=O)C[C]=NCC(N)=O + [H]", "bond_dissociation_enthalpy_kj_per_mol": 417.5}
{"bond": "C-H", "radicals_formed": "COC(=O)CC=N[CH]C(N)=O + [H]", "bond_dissociation_enthalpy_kj_per_mol": 352.0}
{"bond": "N-H", "radicals_formed": "COC(=O)CC=NCC([NH])=O + [H]", "bond_dissociation_enthalpy_kj_per_mol": 481.7}